Heats of reaction, calculated (isolated molecules, 298.15 K, ±3 kJ/mol)

reaction: type | reaction enthalpy (kJ/mol) | Gibbs energy of reaction (kJ/mol)
COC(=O)CC(=O)N=[N+]=[N-] + chlorine, ClCl -> [N-]=[N+]=NC(=O)CC(=O)OCCl + hydrogen chloride, Cl: chlorination of a saturated carbon | -109.9 | -107.2
COC(=O)CC(=O)N=[N+]=[N-] + methane, C -> CC(=O)N=[N+]=[N-] + methyl acetate, COC(C)=O: exchange of groups with methane | -5.7 | -18.6
COC(=O)CC(=O)N=[N+]=[N-] -> COC(=O)CN=C=O + nitrogen, N#N: rearrangement of the acyl azide to the isocyanate | -232.9 | -278.3
COC(=O)CC(=O)N=[N+]=[N-] + water, O -> methanol, CO + [N-]=[N+]=NC(=O)CC(=O)O: hydrolysis of the C(=O)-O bond | 22.1 | 16.8
COC(=O)CC(=O)N=[N+]=[N-] + methane, C -> CCC(=O)N=[N+]=[N-] + methyl formate, COC=O: exchange of groups with methane | 22.8 | 13.8
COC(=O)CC(=O)N=[N+]=[N-] + acetylene, C#C -> COC(=O)CC(=O)n1ccnn1: addition of acetylene to the azide | -255.2 | -201.0
COC(=O)CC(=O)N=[N+]=[N-] + hydrogen, [H][H] -> COC(=O)CC(N)=O + nitrogen, N#N: reduction of the azide with hydrogen | -362.2 | -369.2
COC(=O)CC(=O)N=[N+]=[N-] + chlorine, ClCl -> COC(=O)C(Cl)C(=O)N=[N+]=[N-] + hydrogen chloride, Cl: chlorination of a saturated carbon | -90.6 | -88.2
CSc1nc[nH]c1N(C)CCl + chlorine, ClCl -> CSc1nc(Cl)[nH]c1N(C)CCl + hydrogen chloride, Cl: chlorination of the aromatic ring | -114.3 | -112.4
CSc1nc[nH]c1N(C)CCl + chlorine, ClCl -> CSc1nc[nH]c1N(CCl)CCl + hydrogen chloride, Cl: chlorination of a saturated carbon | -125.0 | -122.5
CSc1nc[nH]c1N(C)CCl + hydrogen peroxide, OO -> CN(CCl)c1[nH]cnc1S(C)=O + water, O: oxidation of the sulfur atom with hydrogen peroxide | -209.8 | -201.4
CSc1nc[nH]c1N(C)CCl + nitric acid, O[N+](=O)[O-] -> CSc1nc([N+](=O)[O-])[nH]c1N(C)CCl + water, O: nitration of the aromatic ring with nitric acid | -111.9 | -105.4
CSc1nc[nH]c1N(C)CCl + chlorine, ClCl -> CN(CCl)c1[nH]cnc1SCCl + hydrogen chloride, Cl: chlorination of a saturated carbon | -119.7 | -114.9
CSc1nc[nH]c1N(C)CCl + water, O -> CSc1nc[nH]c1N(C)CO + hydrogen chloride, Cl: exchange of chlorine for hydroxyl | 17.2 | 21.9
C=Cc1nc(C(C)=O)cs1 + hydrogen chloride, Cl -> CC(=O)c1csc(C(C)Cl)n1: addition of hydrogen chloride to the C=C bond | -53.2 | -7.5
C=Cc1nc(C(C)=O)cs1 + hydrogen, [H][H] -> C=Cc1nc(C(C)O)cs1: hydrogenation of the C=O bond | -52.8 | -15.2
C=Cc1nc(C(C)=O)cs1 + chlorine, ClCl -> C=Cc1nc(C(=O)CCl)cs1 + hydrogen chloride, Cl: chlorination of a saturated carbon | -101.3 | -98.5
C=Cc1nc(C(C)=O)cs1 + 1,3-butadiene, C=CC=C -> CC(=O)c1csc(C2CC=CCC2)n1: Diels-Alder reaction with 1,3-butadiene | -160.1 | -98.1
C=Cc1nc(C(C)=O)cs1 + bromine, BrBr -> CC(=O)c1csc(C(Br)CBr)n1: addition of bromine to the C=C bond | -103.6 | -54.5
C=Cc1nc(C(C)=O)cs1 + methylamine, CN -> C=Cc1nc(C(C)=NC)cs1 + water, O: imine formation with methylamine | -3.0 | 1.4
C=Cc1nc(C(C)=O)cs1 + hydrogen cyanide, C#N -> C=Cc1nc(C(C)(O)C#N)cs1: addition of hydrogen cyanide to the carbonyl group | -33.4 | 15.5
C=Cc1nc(C(C)=O)cs1 + chlorine, ClCl -> C=Cc1nc(C(C)=O)c(Cl)s1 + hydrogen chloride, Cl: chlorination of the aromatic ring | -93.0 | -90.5